Electron affinities of radicals (calculated, gas phase, 298.15 K, machine-learned potential, ±0.02 eV)

| radical | anion | electron affinity (eV) |
| --- | --- | --- |
| [C]#Cc1nc(Cc2ccccc2)cs1 | [C-]#Cc1nc(Cc2ccccc2)cs1 | 3.573 |
| OCCC#Cc1nnnc(O)c1[N]O | OCCC#Cc1nnnc(O)c1[N-]O | 2.818 |
| [O]Nc1c(O)nnnc1C#CCCO | [O-]Nc1c(O)nnnc1C#CCCO | 2.653 |
| [CH2]S(=O)C=C | C=CS([CH2-])=O | 1.884 |
| [CH2]C(=O)NCC(CCC=O)[N+](=O)[O-] | [CH2-]C(=O)NCC(CCC=O)[N+](=O)[O-] | 2.140 |
| CC(=O)[N]CC(CCC=O)[N+](=O)[O-] | CC(=O)[N-]CC(CCC=O)[N+](=O)[O-] | 3.365 |
| CC(=O)NCC(C[CH]C=O)[N+](=O)[O-] | CC(=O)NCC(C[CH-]C=O)[N+](=O)[O-] | 2.986 |
| COc1c(C[O])cccc1C(F)F | COc1c(C[O-])cccc1C(F)F | 2.466 |
| N#Cc1ccc(C2=N[N]C(c3ccco3)=C2)cc1 | N#Cc1ccc(-c2cc(-c3ccco3)[n-]n2)cc1 | 3.320 |
| CS[C]1CC(O)OC1=O | CS[C-]1CC(O)OC1=O | 1.997 |